# Effects of one substituent (computed, isolated molecules, 298.15 K, ±3 kJ/mol)

## Addition of bromine to the C=C bond with BrBr

H: C1=CC(c2ccco2)CC1 | BrC1CCC(c2ccco2)C1Br | -116.0
methyl: CC1=CCCC1c1ccco1 | CC1(Br)C(Br)CCC1c1ccco1 | -115.7
carboxymethyl: O=C(O)CC1=CCCC1c1ccco1 | O=C(O)CC1(Br)C(Br)CCC1c1ccco1 | -108.4
dihydroxyboryl: OB(O)C1=CCCC1c1ccco1 | OB(O)C1(Br)C(Br)CCC1c1ccco1 | -107.3
phenyl: C1=C(c2ccccc2)C(c2ccco2)CC1 | BrC1CCC(c2ccco2)C1(Br)c1ccccc1 | -93.3
4-pyridyl: C1=C(c2ccncc2)C(c2ccco2)CC1 | BrC1CCC(c2ccco2)C1(Br)c1ccncc1 | -90.5
trifluoromethyl: FC(F)(F)C1=CCCC1c1ccco1 | FC(F)(F)C1(Br)C(Br)CCC1c1ccco1 | -89.0
cyano: N#CC1=CCCC1c1ccco1 | N#CC1(Br)C(Br)CCC1c1ccco1 | -78.6

## Imine formation with methylamine with CN

substituent: molecule | product | reaction enthalpy (kJ/mol)
bromo: O=C(O)c1cccc(C(=O)CBr)c1 | CN=C(CBr)c1cccc(C(=O)O)c1 + O | -7.7
chloro: O=C(O)c1cccc(C(=O)CCl)c1 | CN=C(CCl)c1cccc(C(=O)O)c1 + O | -6.8
fluoro: O=C(O)c1cccc(C(=O)CF)c1 | CN=C(CF)c1cccc(C(=O)O)c1 + O | -5.8
cyano: N#CCC(=O)c1cccc(C(=O)O)c1 | CN=C(CC#N)c1cccc(C(=O)O)c1 + O | -5.1
mercapto: O=C(O)c1cccc(C(=O)CS)c1 | CN=C(CS)c1cccc(C(=O)O)c1 + O | -2.8
methoxycarbonyl: COC(=O)CC(=O)c1cccc(C(=O)O)c1 | CN=C(CC(=O)OC)c1cccc(C(=O)O)c1 + O | -2.8
phenyl: O=C(O)c1cccc(C(=O)Cc2ccccc2)c1 | CN=C(Cc1ccccc1)c1cccc(C(=O)O)c1 + O | -1.8
hydroxy: O=C(O)c1cccc(C(=O)CO)c1 | CN=C(CO)c1cccc(C(=O)O)c1 + O | -1.1
methylthio: CSCC(=O)c1cccc(C(=O)O)c1 | CN=C(CSC)c1cccc(C(=O)O)c1 + O | 1.2
hydroxymethyl: O=C(O)c1cccc(C(=O)CCO)c1 | CN=C(CCO)c1cccc(C(=O)O)c1 + O | 1.4
carbamoyl: NC(=O)CC(=O)c1cccc(C(=O)O)c1 | CN=C(CC(N)=O)c1cccc(C(=O)O)c1 + O | 1.7
aminomethyl: NCCC(=O)c1cccc(C(=O)O)c1 | CN=C(CCN)c1cccc(C(=O)O)c1 + O | 6.9

## Proton affinity

substituent: molecule | product | proton affinity (kJ/mol)
methylsulfonyl: CS(=O)(=O)c1cccc(C=O)n1 | CS(=O)(=O)c1cccc(C=O)[nH+]1 | 879.5
chloro: O=Cc1cccc(Cl)n1 | O=Cc1cccc(Cl)[nH+]1 | 886.9
bromo: O=Cc1cccc(Br)n1 | O=Cc1cccc(Br)[nH+]1 | 890.9
hydroxy: O=Cc1cccc(O)n1 | O=Cc1cccc(O)[nH+]1 | 898.3
mercapto: O=Cc1cccc(S)n1 | O=Cc1cccc(S)[nH+]1 | 906.7
methylthio: CSc1cccc(C=O)n1 | CSc1cccc(C=O)[nH+]1 | 925.9
ethyl: CCc1cccc(C=O)n1 | CCc1cccc(C=O)[nH+]1 | 934.2
hydroxymethyl: O=Cc1cccc(CO)n1 | O=Cc1cccc(CO)[nH+]1 | 934.3
isopropyl: CC(C)c1cccc(C=O)n1 | CC(C)c1cccc(C=O)[nH+]1 | 937.7
phenyl: O=Cc1cccc(-c2ccccc2)n1 | O=Cc1cccc(-c2ccccc2)[nH+]1 | 941.6
tert-butyl: CC(C)(C)c1cccc(C=O)n1 | CC(C)(C)c1cccc(C=O)[nH+]1 | 944.4
dimethylamino: CN(C)c1cccc(C=O)n1 | CN(C)c1cccc(C=O)[nH+]1 | 967.2